## Electron affinities of radicals, computed (gas phase, 298.15 K, ±2 kJ/mol)

radical                    anion                       electron affinity (kJ/mol)
CC(C)c1ccc(C([O])=O)s1     CC(C)c1ccc(C(=O)[O-])s1     356.3
[C]#CCCCCN                 [C-]#CCCCCN                 295.6
C#CCCCC[NH]                C#CCCCC[NH-]                86.8
[C]#Cc1ccc(C)cc1Cl         [C-]#Cc1ccc(C)cc1Cl         315.8
[NH]c1ccc(-c2cnc[nH]2)cc1  [NH-]c1ccc(-c2cnc[nH]2)cc1  186.0
Nc1ccc(C2=CN=C[N]2)cc1     Nc1ccc(-c2cnc[n-]2)cc1      237.7